A relaxed molecule, computed positions (Å). Atoms in the order of the SMILES, hydrogens last

C1: at (1.722, 0.861, -1.093)
N2: at (0.542, 0.178, -0.593)
C3: at (-0.248, -0.363, -1.692)
C4: at (-0.211, 0.999, 0.320)
O5: at (-0.835, 2.140, -0.273)
C6: at (-1.335, 0.246, 0.983)
C7: at (-1.249, -0.947, 1.569)
C8: at (-0.011, -1.770, 1.663)
F9: at (0.086, -2.284, 2.923)
F10: at (-0.099, -2.838, 0.819)
H11: at (2.302, 1.256, -0.259)
H12: at (1.484, 1.686, -1.781)
H13: at (2.343, 0.151, -1.636)
H14: at (-0.618, 0.420, -2.365)
H15: at (0.375, -1.050, -2.261)
H16: at (-1.095, -0.918, -1.300)
H17: at (0.498, 1.344, 1.079)
H18: at (-0.150, 2.759, -0.535)
H19: at (-2.284, 0.765, 0.976)
H20: at (-2.123, -1.394, 2.023)
H21: at (0.905, -1.237, 1.432)

Bonds of each atom but hydrogen, with their lengths:
C1: N2 1.452, H11 1.090, H12 1.100, H13 1.088
N2: C1 1.452, C3 1.458, C4 1.440
C3: N2 1.458, H14 1.097, H15 1.088, H16 1.086
C4: N2 1.440, O5 1.429, C6 1.507, H17 1.094
O5: C4 1.429, H18 0.960
C6: C4 1.507, C7 1.332, H19 1.082
C7: C6 1.332, C8 1.490, H20 1.082
C8: C7 1.490, F9 1.364, F10 1.364, H21 1.085
F9: C8 1.364
F10: C8 1.364

Double bond: C6=C7

SMILES: CN(C)[C@@H](O)/C=C\C(F)F